Reaction thermochemistry, computed (isolated molecules, 298.15 K, ±0.7 kcal/mol)

| reaction | type | ΔH (kcal/mol) |
| --- | --- | --- |
| NC1CCC(C(F)(F)F)C1=O + ClCl (chlorine) -> NC1CCC(Cl)(C(F)(F)F)C1=O + Cl (hydrogen chloride) | chlorination of a saturated carbon | -24.9 |
| NC1CCCC1=O + NO (hydroxylamine) -> NC1CCCC1=NO + O (water) | oxime formation | -10.3 |
| NCC1CCC(C(=O)O)C1=O + [H][H] (hydrogen) -> NCC1CCC(C(=O)O)C1O | hydrogenation of the C=O bond | -13.4 |
| NCC1CCC(C(F)F)C1=O + C#N (hydrogen cyanide) -> N#CC1(O)C(CN)CCC1C(F)F | addition of hydrogen cyanide to the carbonyl group | -11.4 |
| NCC1CCC(c2ccc(C(F)(F)F)cc2)C1=O + CN (methylamine) -> CN=C1C(CN)CCC1c1ccc(C(F)(F)F)cc1 + O (water) | imine formation with methylamine | -1.9 |
| NCC1CCC(c2ccc(Cl)cc2)C1=O + O[N+](=O)[O-] (nitric acid) -> NCC1CCC(c2ccc(Cl)cc2[N+](=O)[O-])C1=O + O (water) | nitration of the aromatic ring with nitric acid | -28.0 |